Tautomers, calculated (gas phase, 298.15 K, machine-learned potential, ±0.02 eV):

tautomer A: tautomer B, ΔH (A to B) (eV), ΔG (A to B) (eV), B at equilibrium (%)
OC(=NCF)OCc1ccccc1: O=C(NCF)OCc1ccccc1, -0.847, -0.851, >99